# Computed conformers (isolated molecules, atoms numbered as in the SMILES, hydrogens last, from a machine-learned potential, ±0.004 eV)

## N=C(CCc1ccccc1)OCS

conformer	shape	relative energy (eV)
1	N1-C2-C3-C4 -120°; C2-C3-C4-C5 58°; C3-C4-C5-C6 -97°; N1-C2-O11-C12 1°; C2-O11-C12-S13 -79°	0.000
2	N1-C2-C3-C4 -116°; C2-C3-C4-C5 60°; C3-C4-C5-C6 83°; N1-C2-O11-C12 1°; C2-O11-C12-S13 -79°	0.001
3	N1-C2-C3-C4 -77°; C2-C3-C4-C5 -58°; C3-C4-C5-C6 -83°; N1-C2-O11-C12 3°; C2-O11-C12-S13 -80°	0.044
4	N1-C2-C3-C4 84°; C2-C3-C4-C5 55°; C3-C4-C5-C6 78°; N1-C2-O11-C12 -10°; C2-O11-C12-S13 -169°	0.088

## N=C(CCl)OCC1CC1

conformer	shape	relative energy (eV)
1	N1-C2-C3-Cl4 -1°; N1-C2-O5-C6 0°; C2-O5-C6-C7 179°; O5-C6-C7-C8 83°	0.000
2	N1-C2-C3-Cl4 -1°; N1-C2-O5-C6 0°; C2-O5-C6-C7 -79°; O5-C6-C7-C8 -145°	0.003
3	N1-C2-C3-Cl4 -2°; N1-C2-O5-C6 -1°; C2-O5-C6-C7 -96°; O5-C6-C7-C8 86°	0.017
4	N1-C2-C3-Cl4 0°; N1-C2-O5-C6 0°; C2-O5-C6-C7 180°; O5-C6-C7-C8 36°	0.043

## N=C(CCl)OCN

conformer	shape	relative energy (eV)
1	N1-C2-C3-Cl4 -1°; N1-C2-O5-C6 -2°; C2-O5-C6-N7 72°; O5-C6-N7-H13 59°	0.000
2	N1-C2-C3-Cl4 0°; N1-C2-O5-C6 1°; C2-O5-C6-N7 180°; O5-C6-N7-H13 62°	0.073
3	N1-C2-C3-Cl4 -4°; N1-C2-O5-C6 -2°; C2-O5-C6-N7 -71°; O5-C6-N7-H13 94°	0.129
4	N1-C2-C3-Cl4 0°; N1-C2-O5-C6 0°; C2-O5-C6-N7 179°; O5-C6-N7-H13 116°	0.214
5	N1-C2-C3-Cl4 114°; N1-C2-O5-C6 -5°; C2-O5-C6-N7 -177°; O5-C6-N7-H13 60°	0.251

## N=C(CCl)OCS

conformer	shape	relative energy (eV)
1	N1-C2-C3-Cl4 -3°; N1-C2-O5-C6 -2°; C2-O5-C6-S7 -77°; O5-C6-S7-H13 80°	0.000
2	N1-C2-C3-Cl4 -1°; N1-C2-O5-C6 0°; C2-O5-C6-S7 -177°; O5-C6-S7-H13 -75°	0.101
3	N1-C2-C3-Cl4 1°; N1-C2-O5-C6 0°; C2-O5-C6-S7 -180°; O5-C6-S7-H13 -180°	0.217
4	N1-C2-C3-Cl4 -114°; N1-C2-O5-C6 6°; C2-O5-C6-S7 -77°; O5-C6-S7-H13 -70°	0.252
5	N1-C2-C3-Cl4 -111°; N1-C2-O5-C6 6°; C2-O5-C6-S7 -180°; O5-C6-S7-H13 -71°	0.301